## Computed bond dissociation enthalpy by substituent (isolated molecules, 298.15 K, machine-learned potential, ±2 kJ/mol)

| substituent | molecule | product | bond dissociation enthalpy (kJ/mol) |
| --- | --- | --- | --- |
| vinyl | C=CC1CC(=O)N(C(N)=O)C1 | C=CC1[CH]C(=O)N(C(N)=O)C1 + [H] | 395.1 |
| methyl | CC1CC(=O)N(C(N)=O)C1 | CC1[CH]C(=O)N(C(N)=O)C1 + [H] | 396.8 |
| acetyl | CC(=O)C1CC(=O)N(C(N)=O)C1 | CC(=O)C1[CH]C(=O)N(C(N)=O)C1 + [H] | 397.5 |
| formyl | NC(=O)N1CC(C=O)CC1=O | NC(=O)N1CC(C=O)[CH]C1=O + [H] | 399.0 |
| methoxycarbonyl | COC(=O)C1CC(=O)N(C(N)=O)C1 | COC(=O)C1[CH]C(=O)N(C(N)=O)C1 + [H] | 399.0 |
| carboxy | NC(=O)N1CC(C(=O)O)CC1=O | NC(=O)N1CC(C(=O)O)[CH]C1=O + [H] | 399.4 |
| hydroxy | NC(=O)N1CC(O)CC1=O | NC(=O)N1CC(O)[CH]C1=O + [H] | 407.1 |
| fluoro | NC(=O)N1CC(F)CC1=O | NC(=O)N1CC(F)[CH]C1=O + [H] | 408.6 |

| substituent | molecule | product | bond dissociation enthalpy (kJ/mol) |
| --- | --- | --- | --- |
| chloro | O=C(C[N+](=O)[O-])c1cccc(Cl)c1 | O=[C]c1cccc(Cl)c1 + [CH2][N+](=O)[O-] | 333.8 |
| mercapto | O=C(C[N+](=O)[O-])c1cccc(S)c1 | O=[C]c1cccc(S)c1 + [CH2][N+](=O)[O-] | 334.8 |
| ethynyl | C#Cc1cccc(C(=O)C[N+](=O)[O-])c1 | C#Cc1cccc([C]=O)c1 + [CH2][N+](=O)[O-] | 334.8 |
| methylthio | CSc1cccc(C(=O)C[N+](=O)[O-])c1 | CSc1cccc([C]=O)c1 + [CH2][N+](=O)[O-] | 335.1 |
| cyclopropyl | O=C(C[N+](=O)[O-])c1cccc(C2CC2)c1 | O=[C]c1cccc(C2CC2)c1 + [CH2][N+](=O)[O-] | 335.6 |
| hydroxymethyl | O=C(C[N+](=O)[O-])c1cccc(CO)c1 | O=[C]c1cccc(CO)c1 + [CH2][N+](=O)[O-] | 335.7 |
| carboxy | O=C(O)c1cccc(C(=O)C[N+](=O)[O-])c1 | O=[C]c1cccc(C(=O)O)c1 + [CH2][N+](=O)[O-] | 336.0 |
| aminomethyl | NCc1cccc(C(=O)C[N+](=O)[O-])c1 | NCc1cccc([C]=O)c1 + [CH2][N+](=O)[O-] | 336.8 |

| substituent | molecule | product | bond dissociation enthalpy (kJ/mol) |
| --- | --- | --- | --- |
| dimethylamino | CN(C)c1ccc2ccc([N+](=O)[O-])nc2c1 | CN(C)c1[c]cc2ccc([N+](=O)[O-])nc2c1 + [H] | 465.1 |
| methyl | Cc1ccc2ccc([N+](=O)[O-])nc2c1 | Cc1[c]cc2ccc([N+](=O)[O-])nc2c1 + [H] | 472.8 |
| amino | Nc1ccc2ccc([N+](=O)[O-])nc2c1 | Nc1[c]cc2ccc([N+](=O)[O-])nc2c1 + [H] | 474.9 |
| hydroxymethyl | O=[N+]([O-])c1ccc2ccc(CO)cc2n1 | O=[N+]([O-])c1ccc2c[c]c(CO)cc2n1 + [H] | 477.2 |
| bromo | O=[N+]([O-])c1ccc2ccc(Br)cc2n1 | O=[N+]([O-])c1ccc2c[c]c(Br)cc2n1 + [H] | 479.5 |
| chloro | O=[N+]([O-])c1ccc2ccc(Cl)cc2n1 | O=[N+]([O-])c1ccc2c[c]c(Cl)cc2n1 + [H] | 481.1 |
| methoxy | COc1ccc2ccc([N+](=O)[O-])nc2c1 | COc1[c]cc2ccc([N+](=O)[O-])nc2c1 + [H] | 481.7 |
| fluoro | O=[N+]([O-])c1ccc2ccc(F)cc2n1 | O=[N+]([O-])c1ccc2c[c]c(F)cc2n1 + [H] | 484.0 |